**Vibrations (calculated, isolated molecules, harmonic)**

C=C(C)CC(=O)/N=C/C(F)(F)F, C7H8F3NO:

Frequencies (harmonic, cm-1): 21, 28, 49, 94, 104, 119, 167, 194, 244, 332, 374, 389, 417, 473, 479, 544, 555, 628, 687, 715, 760, 851, 870, 924, 927, 938, 974, 994, 1042, 1077, 1131, 1194, 1214, 1249, 1303, 1320, 1342, 1397, 1421, 1453, 1478, 1489, 1504, 1702, 1752, 1784, 3034, 3070, 3096, 3102, 3134, 3137, 3145, 3236
Zero-point energy: 3.946 eV
Entropy at 298.15 K (vibrations below 60 cm^-1 counted as 60): 468.4 J/(mol K)
Rotational constants (GHz): 1.554, 0.503, 0.444

C=C(C)CC(=O)/N=C\C(F)(F)F, C7H8F3NO:

Frequencies (harmonic, cm-1): 34, 38, 79, 95, 130, 136, 183, 208, 256, 338, 391, 411, 436, 470, 496, 540, 551, 640, 692, 735, 750, 823, 858, 886, 921, 926, 960, 996, 1040, 1077, 1127, 1195, 1210, 1243, 1299, 1320, 1328, 1418, 1422, 1453, 1476, 1490, 1503, 1705, 1771, 1780, 3036, 3067, 3100, 3130, 3135, 3136, 3145, 3235
Zero-point energy: 3.956 eV
Entropy at 298.15 K (vibrations below 60 cm^-1 counted as 60): 458.0 J/(mol K)
Rotational constants (GHz): 1.311, 0.771, 0.645

C=C(C)CC(=O)/N=C\C1CC1, C9H13NO:

Frequencies (harmonic, cm-1): 33, 42, 69, 82, 119, 158, 186, 201, 284, 340, 401, 415, 463, 488, 523, 662, 719, 744, 776, 836, 840, 871, 884, 910, 918, 951, 962, 991, 995, 1042, 1058, 1075, 1084, 1121, 1136, 1205, 1218, 1224, 1246, 1302, 1320, 1357, 1418, 1445, 1451, 1476, 1478, 1487, 1504, 1513, 1703, 1723, 1754, 3031, 3066, 3085, 3093, 3128, 3135, 3142, 3148, 3153, 3203, 3232, 3237, 3251
Zero-point energy: 5.524 eV
Entropy at 298.15 K (vibrations below 60 cm^-1 counted as 60): 452.5 J/(mol K)
Rotational constants (GHz): 1.475, 0.838, 0.688

C=C(C)CC(=O)/N=C/C=O, C7H9NO2:

Frequencies (harmonic, cm-1): 25, 42, 75, 122, 138, 174, 183, 198, 313, 366, 418, 442, 482, 528, 616, 711, 751, 853, 898, 909, 926, 958, 994, 1035, 1044, 1076, 1132, 1141, 1249, 1300, 1318, 1335, 1389, 1422, 1452, 1475, 1489, 1503, 1693, 1702, 1767, 1778, 2987, 3034, 3068, 3095, 3096, 3133, 3134, 3146, 3236
Zero-point energy: 4.051 eV
Entropy at 298.15 K (vibrations below 60 cm^-1 counted as 60): 436.2 J/(mol K)
Rotational constants (GHz): 1.912, 0.813, 0.665

C=C(C)CC(=O)/N=C\C=O, C7H9NO2:

Frequencies (harmonic, cm-1): 44, 52, 83, 130, 152, 183, 198, 252, 341, 365, 418, 457, 496, 555, 641, 719, 735, 833, 874, 896, 928, 957, 995, 1024, 1039, 1075, 1106, 1130, 1239, 1296, 1321, 1358, 1412, 1420, 1453, 1477, 1488, 1504, 1699, 1703, 1760, 1765, 3001, 3032, 3071, 3093, 3133, 3138, 3140, 3144, 3235
Zero-point energy: 4.064 eV
Entropy at 298.15 K (vibrations below 60 cm^-1 counted as 60): 428.4 J/(mol K)
Rotational constants (GHz): 1.611, 1.130, 0.878